# Deprotonation enthalpies of CCc1ccc(SCOC)c(NCc2nnno2)c1 (calculated, gas phase, 298.15 K, machine-learned potential, ±0.03 eV)

ion formed: atom | deprotonation enthalpy (eV)
- CCc1ccc(SCOC)c([N-]Cc2nnno2)c1: N | 15.006